**Computed tautomeric equilibria (isolated molecules, 298.15 K, ±1.9 to 4 kJ/mol)**

{"tautomer_a": "CCC(N)C(=O)NCC(N)=O", "tautomer_b": "CCC(N)C(O)=NCC(=N)O", "delta_h_a_to_b_kj_per_mol": 103.3, "delta_g_a_to_b_kj_per_mol": 102.5, "b_at_equilibrium": "<1"}
{"tautomer_a": "CCC(N)C(=O)NCC(N)=O", "tautomer_b": "CCC(N)C(O)=NCC(N)=O", "delta_h_a_to_b_kj_per_mol": 53.5, "delta_g_a_to_b_kj_per_mol": 50.9, "b_at_equilibrium": "<1"}
{"tautomer_a": "CCC(N)C(=O)NCC(N)=O", "tautomer_b": "CCC(N)C(=O)NCC(=N)O", "delta_h_a_to_b_kj_per_mol": 49.1, "delta_g_a_to_b_kj_per_mol": 50.9, "b_at_equilibrium": "<1"}
{"tautomer_a": "CCC(N)C(=O)NCC(N)=O", "tautomer_b": "CC=C(N)C(O)NCC(=N)O", "delta_h_a_to_b_kj_per_mol": 163.1, "delta_g_a_to_b_kj_per_mol": 162.9, "b_at_equilibrium": "<1"}
{"tautomer_a": "C=Cc1nc(NC(=O)C2CCOCC2)c2nn[nH]c2c1CBr", "tautomer_b": "C=Cc1[nH]c(=NC(=O)C2CCOCC2)c2nn[nH]c2c1CBr", "delta_h_a_to_b_kj_per_mol": 23.7, "delta_g_a_to_b_kj_per_mol": 25.4, "b_at_equilibrium": "<1"}
{"tautomer_a": "C=Cc1nc(NC(=O)C2CCOCC2)c2nn[nH]c2c1CBr", "tautomer_b": "C=Cc1nc(NC(O)=C2CCOCC2)c2nn[nH]c2c1CBr", "delta_h_a_to_b_kj_per_mol": 68.9, "delta_g_a_to_b_kj_per_mol": 68.9, "b_at_equilibrium": "<1"}
{"tautomer_a": "C=Cc1nc(NC(=O)C2CCOCC2)c2nn[nH]c2c1CBr", "tautomer_b": "C=Cc1[nH]c(NC(=O)C2CCOCC2)c2nnnc-2c1CBr", "delta_h_a_to_b_kj_per_mol": 39.5, "delta_g_a_to_b_kj_per_mol": 38.2, "b_at_equilibrium": "<1"}
{"tautomer_a": "C=Cc1nc(NC(=O)C2CCOCC2)c2nn[nH]c2c1CBr", "tautomer_b": "C=Cc1nc(=NC(O)=C2CCOCC2)c2n[nH][nH]c-2c1CBr", "delta_h_a_to_b_kj_per_mol": 244.7, "delta_g_a_to_b_kj_per_mol": 241.5, "b_at_equilibrium": "<1"}
{"tautomer_a": "CC#CC(=N)CC1CCC1", "tautomer_b": "CC#CC(N)=CC1CCC1", "delta_h_a_to_b_kj_per_mol": 10.9, "delta_g_a_to_b_kj_per_mol": 9.8, "b_at_equilibrium": 2}